# Reaction enthalpies from bond strengths (calculated, gas phase, 298.15 K, bond dissociation enthalpies in kJ/mol, machine-learned potential, ±2 kJ/mol)

Oc1cc(Cl)ccn1 + CCl (chloromethane) → C (methane) + Oc1cc(Cl)cc(Cl)n1
Broken: H-C in Oc1cc(Cl)ccn1 455.3, C-Cl in CCl (chloromethane) 349.7
Formed: H-C in C (methane) 438.0, C-Cl in Oc1cc(Cl)cc(Cl)n1 390.4
ΔH = 805.0 - 828.4 = -23.4 kJ/mol

CCc1ccc(OC)o1 + BrBr (bromine) → CCc1cc(Br)c(OC)o1 + Br (hydrogen bromide)
Broken: C-H in CCc1ccc(OC)o1 504.7, Br-Br in BrBr (bromine) 192.5
Formed: C-Br in CCc1cc(Br)c(OC)o1 359.1, H-Br in Br (hydrogen bromide) 364.7
ΔH = 697.2 - 723.8 = -26.6 kJ/mol